Calculated proton affinities (gas phase, 298.15 K, ±1.8 kJ/mol):

**NCCC=CC(=O)OO**

| ion formed | atom | proton affinity (kJ/mol) |
| --- | --- | --- |
| [NH3+]CCC=CC(=O)OO | N | 934 |

**COCC(N)CS**

| ion formed | atom | proton affinity (kJ/mol) |
| --- | --- | --- |
| COCC([NH3+])CS | N | 946 |

**C=CCCC=N**

| ion formed | atom | proton affinity (kJ/mol) |
| --- | --- | --- |
| C=CCCC=[NH2+] | N | 926 |